Computed bond dissociation enthalpies of NC(C(=O)NCC=O)C1CC1 (isolated molecules, 298.15 K, machine-learned potential, ±0.02 eV)

| bond | radicals formed | bond dissociation enthalpy (eV) |
| --- | --- | --- |
| N-H | NC(C(=O)[N]CC=O)C1CC1 + [H] (hydrogen atom) | 4.871 |
| C-H | NC(C(=O)NCC=O)C1[CH]C1 + [H] (hydrogen atom) | 4.727 |
| C-H | NC([C]1CC1)C(=O)NCC=O + [H] (hydrogen atom) | 4.644 |
| N-H | [NH]C(C(=O)NCC=O)C1CC1 + [H] (hydrogen atom) | 4.389 |
| C-N | NC([C]=O)C1CC1 + [NH]CC=O | 4.309 |
| C-N | [NH]C(=O)C(N)C1CC1 + [CH2]C=O | 3.969 |
| C-H | NC(C(=O)NC[C]=O)C1CC1 + [H] (hydrogen atom) | 3.910 |
| C-C | N[CH]C(=O)NCC=O + [CH]1CC1 | 3.743 |
| C-C | N[CH]C1CC1 + O=[C]NCC=O | 3.583 |
| C-N | [NH2] (amino radical) + O=CCNC(=O)[CH]C1CC1 | 3.512 |
| C-H | N[C](C(=O)NCC=O)C1CC1 + [H] (hydrogen atom) | 3.495 |
| C-H | NC(C(=O)N[CH]C=O)C1CC1 + [H] (hydrogen atom) | 3.440 |
| C-C | [CH2]NC(=O)C(N)C1CC1 + [CH]=O (formyl radical) | 3.325 |